**Bonds broken and formed, calculated (gas phase, 298.15 K, bond dissociation enthalpies in kcal/mol, ±0.7 kcal/mol)**

CC(=O)NCNC(=O)C(CS(C)(=O)=O)C(C)(C)C + N → CS(=O)(=O)CN + CC(=O)NCNC(=O)CC(C)(C)C; broken C-C in CC(=O)NCNC(=O)C(CS(C)(=O)=O)C(C)(C)C 88.7, N-H in N 107.2; formed C-N in CS(=O)(=O)CN 90.0, C-H in CC(=O)NCNC(=O)CC(C)(C)C 95.5; ΔH 195.9 - 185.5 = 10.4 kcal/mol